Conformers, calculated (isolated molecules, atoms numbered as in the SMILES, hydrogens last, machine-learned potential, ±0.4 kJ/mol):

COc1cc(CN)c(C=O)cc1/C=N\[C@H]1CCC[C@H](C(F)(F)F)C1

conformer,shape,ΔE (kJ/mol)
1,C1-O2-C3-C4 4°; C4-C5-C6-N7 -107°; C5-C6-N7-H31 -70°; C5-C8-C9-O10 -7°; C11-C12-C13-N14 -79°; N14 on C15 axial; C20 on C19 equatorial; hydrogen bond N7-H···O10 2.24 Å,0.0
2,C1-O2-C3-C4 1°; C4-C5-C6-N7 102°; C5-C6-N7-H31 -167°; C5-C8-C9-O10 9°; C11-C12-C13-N14 50°; N14 on C15 axial; C20 on C19 equatorial; hydrogen bond N7-H···O10 2.26 Å,1.6
3,C1-O2-C3-C4 1°; C4-C5-C6-N7 -5°; C5-C6-N7-H31 -79°; C5-C8-C9-O10 4°; C11-C12-C13-N14 75°; N14 on C15 axial; C20 on C19 equatorial,3.4
4,C1-O2-C3-C4 0°; C4-C5-C6-N7 102°; C5-C6-N7-H31 -167°; C5-C8-C9-O10 8°; C11-C12-C13-N14 75°; N14 on C15 axial; C20 on C19 equatorial; hydrogen bond N7-H···O10 2.25 Å,5.0
5,C1-O2-C3-C4 4°; C4-C5-C6-N7 -106°; C5-C6-N7-H31 -159°; C5-C8-C9-O10 7°; C11-C12-C13-N14 -78°; N14 on C15 axial; C20 on C19 equatorial,12.3

COc1cc(CN)c(C=O)cc1/C=N\[C@H]1CCC[C@@H](C(F)(F)F)C1

conformer,shape,ΔE (kJ/mol)
1,C1-O2-C3-C4 3°; C4-C5-C6-N7 -6°; C5-C6-N7-H31 -79°; C5-C8-C9-O10 3°; C11-C12-C13-N14 -124°; N14 on C15 equatorial; C20 on C19 equatorial,0.0
2,C1-O2-C3-C4 -1°; C4-C5-C6-N7 101°; C5-C6-N7-H31 -167°; C5-C8-C9-O10 8°; C11-C12-C13-N14 -76°; N14 on C15 equatorial; C20 on C19 equatorial; hydrogen bond N7-H···O10 2.27 Å,6.6
3,C1-O2-C3-C4 0°; C4-C5-C6-N7 99°; C5-C6-N7-H31 62°; C5-C8-C9-O10 -179°; C11-C12-C13-N14 -50°; N14 on C15 equatorial; C20 on C19 equatorial,9.2
4,C1-O2-C3-C4 1°; C4-C5-C6-N7 -105°; C5-C6-N7-H31 -162°; C5-C8-C9-O10 9°; C11-C12-C13-N14 50°; N14 on C15 equatorial; C20 on C19 equatorial,13.9
5,C1-O2-C3-C4 -108°; C4-C5-C6-N7 103°; C5-C6-N7-H31 -165°; C5-C8-C9-O10 7°; C11-C12-C13-N14 -124°; N14 on C15 equatorial; C20 on C19 equatorial; hydrogen bond N7-H···O10 2.25 Å,16.3

COc1cc(CN)c2cc(C(F)(F)F)cc(C(C)=O)c2c1

conformer,shape,ΔE (kJ/mol)
1,C1-O2-C3-C4 179°; C4-C5-C6-N7 -114°; C5-C6-N7-H28 177°; C9-C10-C11-F12 -114°; C15-C16-C17-C18 14°,0.0
2,C1-O2-C3-C4 180°; C4-C5-C6-N7 102°; C5-C6-N7-H28 -58°; C9-C10-C11-F12 -117°; C15-C16-C17-C18 7°,2.5
3,C1-O2-C3-C4 -180°; C4-C5-C6-N7 5°; C5-C6-N7-H28 -171°; C9-C10-C11-F12 -112°; C15-C16-C17-C18 -12°,3.2
4,C1-O2-C3-C4 179°; C4-C5-C6-N7 3°; C5-C6-N7-H28 -170°; C9-C10-C11-F12 -10°; C15-C16-C17-C18 -133°,14.5

COc1cc(CNC(N)=O)nnn1

conformer,shape,ΔE (kJ/mol)
1,C1-O2-C3-C4 -179°; C4-C5-C6-N7 105°; C5-C6-N7-C8 -74°; C6-N7-C8-N9 167°; N7-C8-N9-H21 167°,0.0
2,C1-O2-C3-C4 -179°; C4-C5-C6-N7 108°; C5-C6-N7-C8 -73°; C6-N7-C8-N9 170°; N7-C8-N9-H21 -168°,2.8
3,C1-O2-C3-C4 -179°; C4-C5-C6-N7 -164°; C5-C6-N7-C8 -169°; C6-N7-C8-N9 169°; N7-C8-N9-H21 165°,3.8
4,C1-O2-C3-C4 180°; C4-C5-C6-N7 -108°; C5-C6-N7-C8 -97°; C6-N7-C8-N9 22°; N7-C8-N9-H21 171°; hydrogen bond N9-H···N11 2.11 Å,5.4
5,C1-O2-C3-C4 179°; C4-C5-C6-N7 19°; C5-C6-N7-C8 -89°; C6-N7-C8-N9 -168°; N7-C8-N9-H21 -166°,6.5

COc1cc(CNc2ccnnc2)sc1Nc1nc[nH]n1

conformer,shape,ΔE (kJ/mol)
1,C1-O2-C3-C4 3°; C4-C5-C6-N7 -84°; C5-C6-N7-C8 -171°; C6-N7-C8-C9 -13°; S14-C15-N16-C17 1°,0.0
2,C1-O2-C3-C4 -4°; C4-C5-C6-N7 27°; C5-C6-N7-C8 76°; C6-N7-C8-C9 -15°; S14-C15-N16-C17 5°,0.0
3,C1-O2-C3-C4 1°; C4-C5-C6-N7 -101°; C5-C6-N7-C8 -170°; C6-N7-C8-C9 -15°; S14-C15-N16-C17 -6°,2.9
4,C1-O2-C3-C4 3°; C4-C5-C6-N7 100°; C5-C6-N7-C8 169°; C6-N7-C8-C9 14°; S14-C15-N16-C17 -11°,2.9
5,C1-O2-C3-C4 8°; C4-C5-C6-N7 -6°; C5-C6-N7-C8 -67°; C6-N7-C8-C9 -12°; S14-C15-N16-C17 -2°,3.7

COc1cc(CO)ccc1CC(=O)c1c[nH]nc1C(C)(C)C

conformer,shape,ΔE (kJ/mol)
1,C1-O2-C3-C4 4°; C4-C5-C6-O7 -43°; C5-C6-O7-H29 -58°; C9-C10-C11-C12 58°; C10-C11-C12-O13 -100°,0.0
2,C1-O2-C3-C4 -5°; C4-C5-C6-O7 17°; C5-C6-O7-H29 -175°; C9-C10-C11-C12 -59°; C10-C11-C12-O13 101°,3.2
3,C1-O2-C3-C4 -5°; C4-C5-C6-O7 -49°; C5-C6-O7-H29 -55°; C9-C10-C11-C12 110°; C10-C11-C12-O13 -17°,5.4
4,C1-O2-C3-C4 5°; C4-C5-C6-O7 -132°; C5-C6-O7-H29 50°; C9-C10-C11-C12 -105°; C10-C11-C12-O13 6°,7.3
5,C1-O2-C3-C4 9°; C4-C5-C6-O7 -17°; C5-C6-O7-H29 176°; C9-C10-C11-C12 -116°; C10-C11-C12-O13 26°,10.4